# Bond dissociation enthalpy by substituent (calculated, isolated molecules, 298.15 K, ±0.5 kcal/mol)

substituent      molecule             product                    bond dissociation enthalpy (kcal/mol)
ethynyl          C#CC(Cl)CO           C#C[CH]CO + [Cl]           72.5
4-chlorophenyl   OCC(Cl)c1ccc(Cl)cc1  OC[CH]c1ccc(Cl)cc1 + [Cl]  74.3
methoxycarbonyl  COC(=O)C(Cl)CO       COC(=O)[CH]CO + [Cl]       76.8
silyl            OCC([SiH3])Cl        OC[CH][SiH3] + [Cl]        81.2
fluoromethyl     OCC(Cl)CF            OC[CH]CF + [Cl]            86.0

substituent      molecule             product                       bond dissociation enthalpy (kcal/mol)
trifluoromethyl  CC(CC1CC1)CC(F)(F)F  CC([CH]C1CC1)CC(F)(F)F + [H]  97.2
vinyl            C=CCC(C)CC1CC1       C=CCC(C)[CH]C1CC1 + [H]       97.2
mercapto         CC(CS)CC1CC1         CC([CH]C1CC1)CS + [H]         97.3
methoxycarbonyl  COC(=O)CC(C)CC1CC1   COC(=O)CC(C)[CH]C1CC1 + [H]   97.4
phenyl           CC(Cc1ccccc1)CC1CC1  CC([CH]C1CC1)Cc1ccccc1 + [H]  97.6

substituent      molecule          product                   bond dissociation enthalpy (kcal/mol)
benzyl           OC(CS)CCc1ccccc1  [O]C(CS)CCc1ccccc1 + [H]  107.5
formyl           O=CCC(O)CS        [O]C(CS)CC=O + [H]        107.7
hydroxy          OCC(O)CS          [O]C(CO)CS + [H]          108.2
methoxycarbonyl  COC(=O)CC(O)CS    COC(=O)CC([O])CS + [H]    108.4
acetoxy          CC(=O)OCC(O)CS    CC(=O)OCC([O])CS + [H]    109.0